Conformers of C[C@@H](CO)OC(=O)CC=O (calculated, gas phase, atoms numbered as in the SMILES, hydrogens last, ±0.1 kcal/mol)

conformer,shape,relative energy (kcal/mol)
1,C1-C2-C3-O4 60°; C2-C3-O4-H17 75°; C1-C2-O5-C6 164°; C2-O5-C6-O7 -9°; O5-C6-C8-C9 -75°; hydrogen bond O4-H···O10 2.10 Å,0.00
2,C1-C2-C3-O4 -177°; C2-C3-O4-H17 -59°; C1-C2-O5-C6 112°; C2-O5-C6-O7 -10°; O5-C6-C8-C9 -71°; hydrogen bond O4-H···O10 2.07 Å,0.37
3,C1-C2-C3-O4 -177°; C2-C3-O4-H17 -71°; C1-C2-O5-C6 -66°; C2-O5-C6-O7 9°; O5-C6-C8-C9 79°; hydrogen bond O4-H···O10 2.06 Å,2.06
4,C1-C2-C3-O4 -158°; C2-C3-O4-H17 -33°; C1-C2-O5-C6 158°; C2-O5-C6-O7 11°; O5-C6-C8-C9 78°; hydrogen bond O4-H···O7 1.91 Å,2.41
5,C1-C2-C3-O4 58°; C2-C3-O4-H17 63°; C1-C2-O5-C6 81°; C2-O5-C6-O7 1°; O5-C6-C8-C9 -171°,2.46